# Bond dissociation enthalpies (computed, gas phase, 298.15 K, some bonds left out, from a machine-learned potential, ±0.5 kcal/mol)

## O=C(CBr)Nc1cccc(Cl)c1

| bond | radicals formed | bond dissociation enthalpy (kcal/mol) |
| --- | --- | --- |
| C-H | O=C(CBr)Nc1cc[c]c(Cl)c1 + hydrogen atom ([H]) | 115.3 |
| C-H | O=C(CBr)Nc1[c]c(Cl)ccc1 + hydrogen atom ([H]) | 114.9 |
| C-H | O=C(CBr)Nc1[c]ccc(Cl)c1 + hydrogen atom ([H]) | 114.0 |
| C-H | O=C(CBr)Nc1c[c]cc(Cl)c1 + hydrogen atom ([H]) | 112.9 |
| C-N | [NH]C(=O)CBr + Clc1c[c]ccc1 | 112.2 |
| N-H | O=C(CBr)[N]c1cccc(Cl)c1 + hydrogen atom ([H]) | 100.4 |
| C-Cl | O=C(CBr)Nc1c[c]ccc1 + chlorine atom ([Cl]) | 96.6 |
| C-H | O=C([CH]Br)Nc1cccc(Cl)c1 + hydrogen atom ([H]) | 93.9 |
| C-C | O=[C]Nc1cccc(Cl)c1 + [CH2]Br | 86.4 |
| C-N | O=[C]CBr + [NH]c1cccc(Cl)c1 | 84.6 |
| C-Br | [CH2]C(=O)Nc1cccc(Cl)c1 + bromine atom ([Br]) | 65.7 |

## CC=C(O)CCOC

| bond | radicals formed | bond dissociation enthalpy (kcal/mol) |
| --- | --- | --- |
| C-H | C[C]=C(O)CCOC + hydrogen atom ([H]) | 111.9 |
| C-O | CC=[C]CCOC + hydroxyl radical ([OH]) | 111.4 |
| C-C | CC=[C]O + [CH2]COC | 104.9 |
| C-C | methyl radical ([CH3]) + [CH]=C(O)CCOC | 104.7 |
| C-H | [CH2]OCCC(O)=CC + hydrogen atom ([H]) | 97.3 |
| C-H | CC=C(O)C[CH]OC + hydrogen atom ([H]) | 96.0 |
| C-O | [CH2]CC(O)=CC + methoxy radical (C[O]) | 88.7 |
| C-H | CC=C(O)[CH]COC + hydrogen atom ([H]) | 87.3 |
| C-H | [CH2]C=C(O)CCOC + hydrogen atom ([H]) | 85.5 |
| C-O | CC=C(O)CC[O] + methyl radical ([CH3]) | 84.7 |
| O-H | CC=C([O])CCOC + hydrogen atom ([H]) | 82.6 |
| C-C | [CH2]C(O)=CC + [CH2]OC | 75.6 |

## CS(=O)c1ncccc1[SiH3]

| bond | radicals formed | bond dissociation enthalpy (kcal/mol) |
| --- | --- | --- |
| C-H | CS(=O)c1nc[c]cc1[SiH3] + hydrogen atom ([H]) | 113.6 |
| C-H | CS(=O)c1ncc[c]c1[SiH3] + hydrogen atom ([H]) | 111.3 |
| C-H | CS(=O)c1n[c]ccc1[SiH3] + hydrogen atom ([H]) | 108.5 |
| C-Si | CS(=O)c1[c]cccn1 + [SiH3] | 103.6 |
| C-H | [CH2]S(=O)c1ncccc1[SiH3] + hydrogen atom ([H]) | 102.4 |
| Si-H | CS(=O)c1ncccc1[SiH2] + hydrogen atom ([H]) | 89.6 |
| C-S | C[S]=O + [SiH3]c1[c]nccc1 | 63.4 |
| C-S | methyl radical ([CH3]) + O=[S]c1ncccc1[SiH3] | 53.0 |

## CC(=O)N1C(=O)CC(=O)NC1=O

| bond | radicals formed | bond dissociation enthalpy (kcal/mol) |
| --- | --- | --- |
| N-H | CC(=O)N1C(=O)CC(=O)[N]C1=O + hydrogen atom ([H]) | 120.0 |
| C-N | acetyl radical (C[C]=O) + O=C1CC(=O)NC(=O)[N]1 | 97.4 |
| C-H | [CH2]C(=O)N1C(=O)CC(=O)NC1=O + hydrogen atom ([H]) | 97.3 |
| C-H | CC(=O)N1C(=O)[CH]C(=O)NC1=O + hydrogen atom ([H]) | 92.0 |
| C-C | methyl radical ([CH3]) + O=[C]N1C(=O)CC(=O)NC1=O | 89.6 |

## CC(C#N)C(C)(C)C

| bond | radicals formed | bond dissociation enthalpy (kcal/mol) |
| --- | --- | --- |
| C-C | C[CH]C(C)(C)C + [C]#N | 120.4 |
| C-H | [CH2]C(C)(C)C(C)C#N + hydrogen atom ([H]) | 102.8 |
| C-H | [CH2]C(C#N)C(C)(C)C + hydrogen atom ([H]) | 102.1 |
| C-H | C[C](C#N)C(C)(C)C + hydrogen atom ([H]) | 90.4 |
| C-C | C[C](C)C(C)C#N + methyl radical ([CH3]) | 87.9 |
| C-C | methyl radical ([CH3]) + CC(C)(C)[CH]C#N | 81.6 |
| C-C | C[CH]C#N + tert-butyl radical (C[C](C)C) | 78.5 |

## COC(=O)C1CCCC(C(=O)O)N1

| bond | radicals formed | bond dissociation enthalpy (kcal/mol) |
| --- | --- | --- |
| O-H | COC(=O)C1CCCC(C([O])=O)N1 + hydrogen atom ([H]) | 109.7 |
| C-O | COC(=O)C1CCCC([C]=O)N1 + hydroxyl radical ([OH]) | 107.9 |
| C-H | COC(=O)C1CC[CH]C(C(=O)O)N1 + hydrogen atom ([H]) | 101.2 |
| C-H | COC(=O)C1[CH]CCC(C(=O)O)N1 + hydrogen atom ([H]) | 100.7 |
| C-H | [CH2]OC(=O)C1CCCC(C(=O)O)N1 + hydrogen atom ([H]) | 99.5 |
| C-H | COC(=O)C1C[CH]CC(C(=O)O)N1 + hydrogen atom ([H]) | 99.3 |
| C-O | methoxy radical (C[O]) + O=[C]C1CCCC(C(=O)O)N1 | 99.0 |
| N-H | COC(=O)C1CCCC(C(=O)O)[N]1 + hydrogen atom ([H]) | 96.2 |
| C-C | CO[C]=O + O=C(O)C1CCC[CH]N1 | 85.7 |
| C-C | COC(=O)C1CCC[CH]N1 + O=[C]O | 84.6 |

## C=CN1CCC(CN)CC1

| bond | radicals formed | bond dissociation enthalpy (kcal/mol) |
| --- | --- | --- |
| C-H | [CH]=CN1CCC(CN)CC1 + hydrogen atom ([H]) | 112.3 |
| C-H | C=[C]N1CCC(CN)CC1 + hydrogen atom ([H]) | 106.9 |
| C-H | C=CN1C[CH]C(CN)CC1 + hydrogen atom ([H]) | 100.1 |
| N-H | C=CN1CCC(C[NH])CC1 + hydrogen atom ([H]) | 99.2 |
| C-H | C=CN1CC[C](CN)CC1 + hydrogen atom ([H]) | 97.9 |
| C-N | vinyl radical ([CH]=C) + NCC1CC[N]CC1 | 97.2 |
| C-H | C=CN1[CH]CC(CN)CC1 + hydrogen atom ([H]) | 94.4 |
| C-H | C=CN1CCC([CH]N)CC1 + hydrogen atom ([H]) | 92.3 |
| C-N | [CH2]C1CCN(C=C)CC1 + amino radical ([NH2]) | 86.0 |
| C-C | C=CN1CC[CH]CC1 + [CH2]N | 82.2 |

## Clc1ccc(-c2ccccc2)[nH]1

| bond | radicals formed | bond dissociation enthalpy (kcal/mol) |
| --- | --- | --- |
| C-C | Clc1cc[c][nH]1 + phenyl radical ([c]1ccccc1) | 126.7 |
| C-H | Clc1[c]cc(-c2ccccc2)[nH]1 + hydrogen atom ([H]) | 120.7 |
| C-H | Clc1c[c]c(-c2ccccc2)[nH]1 + hydrogen atom ([H]) | 119.3 |
| C-H | Clc1ccc(-c2cc[c]cc2)[nH]1 + hydrogen atom ([H]) | 113.2 |
| C-H | Clc1ccc(-c2c[c]ccc2)[nH]1 + hydrogen atom ([H]) | 112.7 |
| C-H | Clc1ccc(-c2[c]cccc2)[nH]1 + hydrogen atom ([H]) | 111.6 |
| C-Cl | chlorine atom ([Cl]) + [c]1ccc(-c2ccccc2)[nH]1 | 101.7 |
| N-H | ClC1=CC=C(c2ccccc2)[N]1 + hydrogen atom ([H]) | 83.1 |